# Deprotonation enthalpies, calculated (gas phase, 298.15 K, ±2 kJ/mol)

## OC(c1ccc2nnsc2c1)c1cnsn1

ion formed: atom; deprotonation enthalpy (kJ/mol)
[O-]C(c1ccc2nnsc2c1)c1cnsn1: O; 1441

## O=C(Cc1ccccc1)NO

O=C(Cc1ccccc1)[N-]O: N; 1425
O=C([CH-]c1ccccc1)NO: C; 1457
O=C(Cc1ccccc1)N[O-]: O; 1464

## C=CC(OC=CS(C)=O)c1ccc([N+](=O)[O-])cc1

C=CC(OC=CS([CH2-])=O)c1ccc([N+](=O)[O-])cc1: C; 1540

## Clc1ccc(C2C=CNC=C2)cc1

Clc1ccc(C2C=C[N-]C=C2)cc1: N; 1486

## COCC(=O)C=CCC1CC1

CO[CH-]C(=O)C=CCC1CC1: C; 1505